Reaction enthalpies from bond strengths (computed, isolated molecules, 298.15 K, bond dissociation enthalpies in kcal/mol, machine-learned potential, ±0.5 kcal/mol):

CSC1CCCC(C(=O)O)O1 + methane, C -> acetic acid, CC(=O)O + CSC1CCCCO1: ΔH 2.5 kcal/mol
  broken: C-C in CSC1CCCC(C(=O)O)O1 88.4, C-H in methane, C 104.7
  formed: C-C in acetic acid, CC(=O)O 93.8, C-H in CSC1CCCCO1 96.8